Bond dissociation enthalpy by substituent, calculated (isolated molecules, 298.15 K, machine-learned potential, ±2 kJ/mol)

substituent	molecule	product	bond dissociation enthalpy (kJ/mol)
isopropenyl	C=C(C)C(CN)Cc1ccc(C)cc1	C=C(C)[C](CN)Cc1ccc(C)cc1 + [H]	363
amino	Cc1ccc(CC(N)CN)cc1	Cc1ccc(C[C](N)CN)cc1 + [H]	376
hydroxy	Cc1ccc(CC(O)CN)cc1	Cc1ccc(C[C](O)CN)cc1 + [H]	389
trimethylsilyl	Cc1ccc(CC(CN)[Si](C)(C)C)cc1	Cc1ccc(C[C](CN)[Si](C)(C)C)cc1 + [H]	395
allyl	C=CCC(CN)Cc1ccc(C)cc1	C=CC[C](CN)Cc1ccc(C)cc1 + [H]	405
hydroxymethyl	Cc1ccc(CC(CN)CO)cc1	Cc1ccc(C[C](CN)CO)cc1 + [H]	407
propargyl	C#CCC(CN)Cc1ccc(C)cc1	C#CC[C](CN)Cc1ccc(C)cc1 + [H]	411
fluoro	Cc1ccc(CC(F)CN)cc1	Cc1ccc(C[C](F)CN)cc1 + [H]	412
H	Cc1ccc(CCCN)cc1	Cc1ccc(C[CH]CN)cc1 + [H]	416
acetoxy	CC(=O)OC(CN)Cc1ccc(C)cc1	CC(=O)O[C](CN)Cc1ccc(C)cc1 + [H]	419

substituent	molecule	product	bond dissociation enthalpy (kJ/mol)
cyclopropyl	O=C(CC1CC1)Nc1cccc(C2CC2)c1	O=[C]Nc1cccc(C2CC2)c1 + [CH2]C1CC1	352
aminomethyl	NCc1cccc(NC(=O)CC2CC2)c1	NCc1cccc(N[C]=O)c1 + [CH2]C1CC1	355
isopropyl	CC(C)c1cccc(NC(=O)CC2CC2)c1	CC(C)c1cccc(N[C]=O)c1 + [CH2]C1CC1	355
carboxy	O=C(CC1CC1)Nc1cccc(C(=O)O)c1	O=[C]Nc1cccc(C(=O)O)c1 + [CH2]C1CC1	356
dimethylamino	CN(C)c1cccc(NC(=O)CC2CC2)c1	CN(C)c1cccc(N[C]=O)c1 + [CH2]C1CC1	356
methyl	Cc1cccc(NC(=O)CC2CC2)c1	Cc1cccc(N[C]=O)c1 + [CH2]C1CC1	356
amino	Nc1cccc(NC(=O)CC2CC2)c1	Nc1cccc(N[C]=O)c1 + [CH2]C1CC1	356
ethyl	CCc1cccc(NC(=O)CC2CC2)c1	CCc1cccc(N[C]=O)c1 + [CH2]C1CC1	356
tert-butyl	CC(C)(C)c1cccc(NC(=O)CC2CC2)c1	CC(C)(C)c1cccc(N[C]=O)c1 + [CH2]C1CC1	356
H	O=C(CC1CC1)Nc1ccccc1	O=[C]Nc1ccccc1 + [CH2]C1CC1	357
vinyl	C=Cc1cccc(NC(=O)CC2CC2)c1	C=Cc1cccc(N[C]=O)c1 + [CH2]C1CC1	357
hydroxymethyl	O=C(CC1CC1)Nc1cccc(CO)c1	O=[C]Nc1cccc(CO)c1 + [CH2]C1CC1	357
methoxy	COc1cccc(NC(=O)CC2CC2)c1	COc1cccc(N[C]=O)c1 + [CH2]C1CC1	357
acetamido	CC(=O)Nc1cccc(NC(=O)CC2CC2)c1	CC(=O)Nc1cccc(N[C]=O)c1 + [CH2]C1CC1	358
methylthio	CSc1cccc(NC(=O)CC2CC2)c1	CSc1cccc(N[C]=O)c1 + [CH2]C1CC1	358
acetoxy	CC(=O)Oc1cccc(NC(=O)CC2CC2)c1	CC(=O)Oc1cccc(N[C]=O)c1 + [CH2]C1CC1	358
ethynyl	C#Cc1cccc(NC(=O)CC2CC2)c1	C#Cc1cccc(N[C]=O)c1 + [CH2]C1CC1	358
hydroxy	O=C(CC1CC1)Nc1cccc(O)c1	O=[C]Nc1cccc(O)c1 + [CH2]C1CC1	358
mercapto	O=C(CC1CC1)Nc1cccc(S)c1	O=[C]Nc1cccc(S)c1 + [CH2]C1CC1	359
methoxycarbonyl	COC(=O)c1cccc(NC(=O)CC2CC2)c1	COC(=O)c1cccc(N[C]=O)c1 + [CH2]C1CC1	359
chloro	O=C(CC1CC1)Nc1cccc(Cl)c1	O=[C]Nc1cccc(Cl)c1 + [CH2]C1CC1	359
fluoro	O=C(CC1CC1)Nc1cccc(F)c1	O=[C]Nc1cccc(F)c1 + [CH2]C1CC1	359
bromo	O=C(CC1CC1)Nc1cccc(Br)c1	O=[C]Nc1cccc(Br)c1 + [CH2]C1CC1	359
acetyl	CC(=O)c1cccc(NC(=O)CC2CC2)c1	CC(=O)c1cccc(N[C]=O)c1 + [CH2]C1CC1	359
carbamoyl	NC(=O)c1cccc(NC(=O)CC2CC2)c1	NC(=O)c1cccc(N[C]=O)c1 + [CH2]C1CC1	360
formyl	O=Cc1cccc(NC(=O)CC2CC2)c1	O=[C]Nc1cccc(C=O)c1 + [CH2]C1CC1	360
trifluoromethyl	O=C(CC1CC1)Nc1cccc(C(F)(F)F)c1	O=[C]Nc1cccc(C(F)(F)F)c1 + [CH2]C1CC1	360
methylsulfonyl	CS(=O)(=O)c1cccc(NC(=O)CC2CC2)c1	CS(=O)(=O)c1cccc(N[C]=O)c1 + [CH2]C1CC1	361
cyano	N#Cc1cccc(NC(=O)CC2CC2)c1	N#Cc1cccc(N[C]=O)c1 + [CH2]C1CC1	362
nitro	O=C(CC1CC1)Nc1cccc([N+](=O)[O-])c1	O=[C]Nc1cccc([N+](=O)[O-])c1 + [CH2]C1CC1	362

substituent	molecule	product	bond dissociation enthalpy (kJ/mol)
methylsulfonyl	COCCC(=O)OC(C)CS(C)(=O)=O	COCCC(=O)O[CH]CS(C)(=O)=O + [CH3]	373
H	COCCC(=O)OC(C)C	C[CH]OC(=O)CCOC + [CH3]	376
phenyl	COCCC(=O)OC(C)Cc1ccccc1	COCCC(=O)O[CH]Cc1ccccc1 + [CH3]	378
difluoromethyl	COCCC(=O)OC(C)CC(F)F	COCCC(=O)O[CH]CC(F)F + [CH3]	380
methoxycarbonyl	COCCC(=O)OC(C)CC(=O)OC	COCCC(=O)O[CH]CC(=O)OC + [CH3]	381
propynyl	CC#CCC(C)OC(=O)CCOC	CC#CC[CH]OC(=O)CCOC + [CH3]	382
chloromethyl	COCCC(=O)OC(C)CCCl	COCCC(=O)O[CH]CCCl + [CH3]	382
2-hydroxyethyl	COCCC(=O)OC(C)CCCO	COCCC(=O)O[CH]CCCO + [CH3]	385